Skateboard cut from zinc sulfide, Zn15S15, calculated:

Root-mean-square spreads of the atoms along three axes (Å): as cut 4.2 × 3.5 × 1.4, relaxed 3.8 × 2.0 × 1.8

Energy released: 26.0 eV, ±2%

Stool cut from diamond, C18H24, heated, 1.5 ps at each temperature:

temperature (K),bonds left from before heating,pieces,outcome
300,100%,1,bends but holds
700,100%,1,bends but holds
1100,100%,1,bends but holds
1600,100%,1,bends but holds
2200,100%,1,bends but holds

Relaxed (Å):
C -2.41 1.16 0.62
C -1.33 0.62 1.58
C -2.02 2.62 0.29
C -0.27 -0.28 0.89
C -0.51 2.72 0.51
C 0.65 -1.34 1.57
C -0.26 1.75 1.73
C 1.20 -2.41 0.60
C 0.81 0.80 1.19
C 0.36 2.17 -0.67
C 2.66 -2.01 0.28
C 1.76 -0.26 1.72
C 1.45 1.46 0.06
C 1.09 2.99 -1.73
C 2.74 -0.49 0.50
C 2.18 0.37 -0.67
C 2.02 2.03 -2.54
C 2.99 1.11 -1.74
H -2.44 0.56 -0.29
H -3.41 1.11 1.05
H -1.75 0.22 2.50
H -2.32 2.92 -0.71
H -2.53 3.29 0.99
H -0.53 -0.55 -0.14
H -0.20 3.74 0.76
H 0.26 -1.77 2.49
H -0.15 2.26 2.68
H 0.60 -2.43 -0.32
H 1.16 -3.41 1.02
H -0.24 1.42 -1.20
H 3.33 -2.50 0.99
H 2.97 -2.30 -0.72
H 2.28 -0.15 2.68
H 2.18 2.19 0.43
H 1.69 3.77 -1.25
H 0.42 3.49 -2.44
H 3.76 -0.17 0.75
H 1.43 -0.24 -1.20
H 1.37 1.38 -3.13
H 2.59 2.62 -3.25
H 3.76 1.72 -1.25
H 3.50 0.45 -2.44

Wagon cut from lithium fluoride, Li33F33:

Root-mean-square spreads of the atoms along three axes (Å): as cut 3.8 × 3.4 × 1.7, relaxed 3.3 × 2.1 × 1.7

Energy released: 31.7 eV, ±2%

Windmill cut from cubic boron nitride, B9H26N9, heated, 1.5 ps at each temperature:

| temperature (K) | bonds left from before heating | pieces | outcome |
| --- | --- | --- | --- |
| 300 | 100% | 1 | holds its shape |
| 700 | 100% | 1 | holds its shape |
| 1100 | 100% | 1 | holds its shape |
| 1600 | 100% | 1 | holds its shape |
| 2200 | 92% | 2 | loses a piece |

Pieces at the end of 2200 K: B7H21N8 and B2H5N